Distorted molecules, calculated positions (Å), relaxed positions (Å), forces (eV/Å, ±0.009) and work on the way back, half of force times distance (eV). Atoms in the order of the SMILES, hydrogens last

## C#CC[C@@H](C=C)OC/C=C\CF

atom,x (Å),y (Å),z (Å),x0 (Å),y0 (Å),z0 (Å),Fx (eV/Å),Fy (eV/Å),Fz (eV/Å),work (eV)
C1,-2.415,-1.298,1.779,-2.383,-1.299,1.784,3.384,2.494,0.766,0.055
C2,-1.445,-0.572,1.998,-1.449,-0.564,1.991,-2.006,-1.235,-0.515,0.001
C3,-0.307,0.328,2.220,-0.309,0.320,2.226,0.101,-0.961,0.514,0.005
C4,0.759,0.169,1.148,0.771,0.187,1.154,0.780,0.678,0.051,0.011
C5,1.321,-1.205,1.051,1.317,-1.206,1.064,-2.305,-0.339,-0.134,0.004
C6,2.573,-1.485,1.266,2.596,-1.510,1.270,2.801,-0.107,0.534,0.035
O7,0.168,0.549,-0.063,0.165,0.589,-0.062,-0.761,0.527,-0.333,0.012
C8,1.083,0.819,-1.094,1.089,0.798,-1.110,-0.573,-1.959,-0.528,0.023
C9,0.379,1.120,-2.359,0.363,1.130,-2.372,-3.078,-0.050,-0.478,0.027
C10,-0.965,0.970,-2.651,-0.935,0.964,-2.627,2.829,0.196,1.578,0.061
C11,-2.000,0.442,-1.725,-1.995,0.400,-1.729,-0.465,-1.216,0.855,0.023
F12,-3.151,0.160,-2.466,-3.136,0.180,-2.500,-0.113,0.290,-0.069,0.003
H13,-3.215,-1.918,1.632,-3.212,-1.938,1.606,-1.379,-1.057,-0.282,0.012
H14,0.128,0.080,3.202,0.131,0.099,3.199,-0.033,0.150,-0.315,0.002
H15,-0.643,1.348,2.255,-0.652,1.354,2.240,-0.151,0.453,-0.071,0.003
H16,1.594,0.875,1.352,1.587,0.878,1.403,-0.320,-0.279,0.186,0.005
H17,0.576,-1.998,0.815,0.596,-1.978,0.819,0.669,0.593,0.122,0.013
H18,2.924,-2.518,1.198,2.950,-2.529,1.209,0.026,0.464,0.068,-0.002
H19,3.336,-0.690,1.533,3.323,-0.745,1.510,-1.049,-1.047,-0.387,0.040
H20,1.674,-0.100,-1.259,1.711,-0.093,-1.258,0.238,0.353,0.021,0.006
H21,1.735,1.610,-0.846,1.768,1.621,-0.846,0.914,1.055,0.491,0.021
H22,0.951,1.554,-3.144,0.985,1.547,-3.154,0.620,0.168,-0.393,0.012
H23,-1.275,1.274,-3.618,-1.307,1.263,-3.599,-0.427,0.157,-0.674,0.000
H24,-2.289,1.098,-0.876,-2.268,1.085,-0.930,0.258,-0.175,-0.731,0.024
H25,-1.716,-0.538,-1.275,-1.709,-0.549,-1.286,0.038,0.844,-0.277,-0.003

Sum of the work: 0.391 eV. Energy above the relaxed shape: 0.396 eV

## CO[C@@H]1CC[C@@H](Cl)C1=O

atom,x (Å),y (Å),z (Å),x0 (Å),y0 (Å),z0 (Å),Fx (eV/Å),Fy (eV/Å),Fz (eV/Å),work (eV)
C1,0.649,2.144,-1.243,0.629,2.169,-1.250,-1.307,2.564,0.032,0.045
O2,0.165,1.499,-0.098,0.146,1.498,-0.098,-0.270,-0.409,0.267,0.003
C3,-0.609,0.346,-0.398,-0.589,0.323,-0.398,1.161,-1.060,1.096,0.024
C4,-1.200,-0.184,0.923,-1.205,-0.176,0.896,-1.100,-0.722,-1.803,0.024
C5,-0.054,-0.925,1.562,-0.055,-0.925,1.585,0.675,-0.287,1.666,0.019
C6,0.651,-1.673,0.456,0.617,-1.677,0.449,-0.758,0.453,-0.210,0.013
Cl7,-0.253,-3.146,0.088,-0.266,-3.195,0.080,-0.385,-0.757,-0.208,0.022
C8,0.414,-0.764,-0.762,0.427,-0.769,-0.770,0.902,-0.080,0.051,0.006
O9,1.052,-0.862,-1.778,1.023,-0.860,-1.811,-0.297,0.235,-0.223,0.008
H10,1.090,3.115,-0.903,1.095,3.084,-0.899,-0.172,-0.977,-0.254,0.014
H11,-0.195,2.423,-1.924,-0.198,2.415,-1.923,0.419,-0.254,0.436,0.001
H12,1.330,1.588,-1.813,1.357,1.568,-1.794,1.113,-0.924,-0.538,0.019
H13,-1.266,0.506,-1.215,-1.301,0.506,-1.207,-0.856,0.343,-0.622,0.012
H14,-1.599,0.623,1.494,-1.595,0.647,1.488,-0.173,0.486,0.552,0.004
H15,-2.054,-0.892,0.674,-2.017,-0.868,0.671,1.019,0.767,0.295,0.028
H16,-0.376,-1.608,2.375,-0.381,-1.585,2.384,0.225,0.477,-0.445,0.003
H17,0.668,-0.202,1.981,0.659,-0.207,1.991,-0.308,-0.226,-0.077,0.002
H18,1.671,-1.997,0.616,1.656,-1.949,0.603,0.113,0.374,-0.015,0.008

Sum of the work: 0.254 eV. Energy above the relaxed shape: 0.255 eV